**Conformers of OB(O)c1[nH]nnc1C(F)(F)F, calculated (isolated molecules, atoms numbered as in the SMILES, hydrogens last, ±0.1 kcal/mol)**

conformer: shape | relative energy (kcal/mol)
1: H13-O1-B2-O3 179°; O1-B2-O3-H14 0°; O1-B2-C4-N5 178°; N7-C8-C9-F10 -167° | 0.00
2: H13-O1-B2-O3 0°; O1-B2-O3-H14 0°; O1-B2-C4-N5 2°; N7-C8-C9-F10 -124° | 5.14